Vibrations, calculated (gas phase, harmonic)

**O=C(Cc1ccc([N+](=O)[O-])cc1)OO, C8H7NO5**

Harmonic vibrations (cm^-1): 15, 22, 53, 57, 126, 202, 219, 286, 306, 352, 381, 417, 433, 469, 494, 528, 607, 640, 671, 694, 746, 789, 835, 851, 872, 876, 900, 965, 982, 989, 997, 1037, 1119, 1134, 1147, 1200, 1226, 1283, 1329, 1343, 1366, 1387, 1452, 1480, 1501, 1536, 1589, 1651, 1658, 1797, 3079, 3142, 3192, 3199, 3237, 3237, 3524
Zero-point energy: 93.8 kcal/mol
Entropy at 298.15 K (vibrations below 60 cm^-1 counted as 60): 465.3 J/(mol K)
Rotational constants (GHz): 1.868, 0.291, 0.279

**N#CCNCF, C3H5FN2**

Harmonic vibrations (cm^-1): 61, 160, 204, 344, 354, 537, 588, 725, 899, 963, 996, 1007, 1165, 1220, 1279, 1314, 1398, 1417, 1499, 1521, 1535, 2304, 3040, 3091, 3117, 3160, 3576
Zero-point energy: 53.6 kcal/mol
Entropy at 298.15 K (vibrations below 60 cm^-1 counted as 60): 332.8 J/(mol K)
Rotational constants (GHz): 7.305, 2.099, 1.920